**Geometry, calculated (gas phase, Å, at the energy minimum)**

19
C5H8F2O3S
H -1.962 1.654 -1.615
H -0.786 -3.159 1.482
S 0.812 -1.750 0.610
C -0.074 0.776 0.159
H -1.396 -1.478 1.383
H 0.254 0.328 -1.873
O 1.973 -2.407 1.126
H 2.025 0.194 0.348
C -0.975 2.080 -1.777
O -1.116 0.950 0.749
C 1.058 0.010 0.814
O 0.409 -1.955 -0.752
C 0.151 1.227 -1.260
H 1.085 1.785 -1.337
F -0.804 2.287 -3.108
F -0.937 3.296 -1.176
C -0.557 -2.110 1.658
H 1.104 0.225 1.879
H -0.262 -1.951 2.690
SMILES: CS(=O)(=O)CC(=O)CC(F)F